## Bonds broken and formed, computed (isolated molecules, 298.15 K, bond dissociation enthalpies in kcal/mol, ±0.5 kcal/mol)

C=CC(O)Cc1ccccc1 + Br (hydrogen bromide) → OC(Br)Cc1ccccc1 + C=C (ethylene): ΔH 4.2 kcal/mol
  broken: C-C in C=CC(O)Cc1ccccc1 97.3, Br-H in Br (hydrogen bromide) 87.2
  formed: C-Br in OC(Br)Cc1ccccc1 69.8, C-H in C=C (ethylene) 110.5